Distorted molecules: computed positions (bohr) and forces (hartree/bohr, ±0.00018); atoms in the order of the SMILES, hydrogens last

# CS(=O)(=O)CC(=O)OC[C@H]1CO1

Energy above the relaxed shape: 0.0555 hartree

22
positions, forces
C -3.688 -0.103 -5.714 -0.0323 -0.1264 -0.0145
S -0.504 -0.439 -5.453 0.0602 0.0074 -0.0128
O 0.723 -1.773 -7.594 -0.0337 0.0323 0.0374
O 0.277 2.062 -4.624 0.0069 -0.0165 -0.0122
C 0.027 -2.477 -2.855 -0.0003 0.0107 0.0424
C -0.876 -1.220 -0.322 0.0092 0.0113 -0.0081
O -3.074 -0.864 0.183 0.0090 -0.0046 0.0004
O 1.089 -0.415 1.132 -0.0088 -0.0163 -0.0288
C 0.426 0.905 3.416 0.0269 0.0416 -0.0438
C 2.907 1.551 4.681 -0.0842 -0.0438 0.0183
C 2.819 1.638 7.396 0.0315 0.0810 0.0316
O 3.803 -0.414 6.281 0.0332 -0.0395 -0.0203
H -4.676 0.323 -4.042 -0.0026 0.0083 0.0227
H -4.430 -2.243 -6.440 0.0167 0.0559 0.0224
H -4.132 0.998 -7.209 -0.0083 0.0431 -0.0455
H -0.993 -4.220 -3.099 -0.0018 -0.0069 -0.0031
H 2.069 -2.784 -2.687 -0.0056 0.0004 -0.0086
H -0.575 2.673 2.815 0.0057 -0.0142 0.0091
H -0.769 -0.312 4.340 -0.0261 -0.0210 0.0363
H 4.093 2.550 3.578 0.0473 0.0300 -0.0288
H 4.121 3.114 8.277 -0.0112 -0.0270 -0.0074
H 1.156 1.441 8.422 -0.0316 -0.0060 0.0134

# C=CC/C(S)=N\C

Energy above the relaxed shape: 0.2062 hartree

16
positions, forces
C 1.752 0.511 3.501 -0.0869 -0.0734 0.0040
C 2.951 0.937 1.296 -0.1745 -0.0825 0.0392
C 1.728 0.470 -1.130 0.1218 -0.0177 -0.0836
C -0.262 -1.409 -1.501 0.0971 -0.0570 0.0058
S 0.610 -4.746 -2.041 0.1044 0.0557 -0.0214
N -2.435 -0.974 -1.066 -0.0977 0.0430 -0.0028
C -3.089 1.746 -0.821 -0.2592 -0.1935 -0.0795
H 2.055 0.993 5.514 0.0141 -0.0003 -0.0223
H -0.310 -1.068 3.407 0.0629 0.0546 0.0022
H 4.315 1.925 1.696 0.1573 0.1088 0.0067
H 1.416 2.132 -2.292 -0.0079 0.0085 0.0087
H 3.771 -0.168 -2.376 -0.0576 0.0059 0.0240
H -1.467 -5.450 -1.528 -0.1023 -0.0350 0.0239
H -4.741 1.438 0.483 0.0218 0.0204 0.0082
H -1.932 2.869 -0.265 0.1391 0.1448 0.0522
H -4.798 1.870 -2.571 0.0674 0.0177 0.0346

# CN(C)C1=C[C@H]1[SiH3]

Energy above the relaxed shape: 0.0407 hartree

18
positions, forces
C -1.304 3.008 -0.831 -0.0259 0.0386 -0.0427
N -1.684 0.471 -1.612 0.0043 -0.0118 -0.0294
C -1.491 -0.046 -4.388 0.0442 -0.0125 0.0329
C -0.560 -1.309 -0.142 -0.0425 0.1244 -0.0131
C 0.117 -3.463 0.172 0.0925 -0.1887 0.0217
C 0.170 -1.747 2.635 -0.0397 -0.0136 -0.0402
Si 2.820 -0.268 4.145 0.0242 -0.0100 0.0154
H -2.776 4.260 -1.808 0.0170 -0.0172 0.0136
H 0.497 3.844 -1.400 0.0060 -0.0041 0.0046
H -1.639 3.152 1.120 0.0010 0.0034 0.0265
H 0.411 0.459 -5.195 -0.0086 -0.0081 0.0135
H -1.783 -2.082 -4.597 -0.0040 0.0077 -0.0066
H -2.694 1.112 -5.421 -0.0336 0.0140 -0.0132
H 1.010 -5.499 -0.397 -0.0319 0.0615 0.0127
H -1.538 -2.122 3.688 0.0002 0.0016 0.0137
H 4.682 0.417 2.220 0.0033 0.0049 -0.0041
H 2.111 1.919 5.709 -0.0019 0.0034 -0.0009
H 4.130 -2.102 5.893 -0.0044 0.0065 -0.0043

# CC(C)(C)CC(=O)/C=C/c1cccs1

Energy above the relaxed shape: 0.0283 hartree

30
positions, forces
C -1.705 5.533 4.682 0.0239 -0.0010 -0.0269
C -0.100 3.918 2.773 -0.0355 -0.0090 0.0194
C 2.291 5.269 2.132 0.0244 0.0023 0.0087
C 0.429 1.303 3.981 0.0086 0.0391 0.0401
C -1.815 3.562 0.450 0.0456 0.0056 -0.0332
C -0.455 1.957 -1.624 0.0097 0.0554 -0.0137
O 0.909 3.105 -3.225 -0.0315 -0.0393 0.0368
C -0.912 -0.767 -1.527 0.0635 0.0208 -0.0794
C 0.271 -2.216 -3.316 0.0133 0.0435 -0.0036
C 0.128 -4.835 -3.551 0.0057 -0.0541 -0.0218
C 1.408 -6.365 -5.356 -0.0265 0.0058 0.0389
C 0.864 -8.950 -5.062 -0.0058 -0.0063 0.0029
C -0.857 -9.378 -3.144 0.0096 -0.0293 -0.0176
S -1.768 -6.782 -1.686 -0.0037 0.0336 0.0107
H -0.617 5.872 6.354 0.0048 0.0004 0.0129
H -3.434 4.596 5.123 -0.0128 -0.0061 0.0048
H -2.096 7.368 3.823 -0.0027 -0.0012 0.0006
H 1.949 7.119 1.306 -0.0014 0.0004 -0.0020
H 3.474 4.177 0.828 -0.0033 0.0034 0.0011
H 3.426 5.562 3.879 -0.0070 -0.0014 -0.0096
H -1.326 0.361 4.452 -0.0025 -0.0040 -0.0001
H 1.511 1.659 5.832 -0.0152 -0.0083 -0.0257
H 1.576 0.179 2.805 0.0127 -0.0161 -0.0138
H -2.197 5.417 -0.377 0.0003 -0.0025 -0.0005
H -3.531 2.682 0.875 -0.0280 -0.0144 0.0137
H -1.971 -1.544 -0.174 -0.0425 -0.0260 0.0516
H 1.575 -1.245 -4.738 -0.0223 -0.0105 0.0226
H 2.646 -5.612 -6.705 0.0150 0.0101 -0.0160
H 1.630 -10.493 -6.170 0.0000 0.0053 -0.0003
H -1.662 -11.185 -2.605 0.0035 0.0039 -0.0007

# CC(C)(C)[C@H](Cl)CCc1ccccc1

Energy above the relaxed shape: 0.0656 hartree

33
positions, forces
C 2.793 -5.717 1.074 0.0126 0.0392 0.0904
C 0.866 -3.653 1.960 -0.0025 0.0023 -0.0442
C -1.526 -4.870 3.071 0.0018 -0.0131 -0.0103
C 2.185 -1.972 3.829 -0.0933 0.0157 0.0542
C -0.008 -1.926 -0.453 0.0160 -0.0095 0.0419
Cl -1.500 -3.916 -2.600 -0.0155 -0.0106 -0.0203
C 2.182 -0.616 -1.776 -0.0236 0.0003 -0.0037
C 1.348 1.270 -3.762 -0.0915 -0.0302 0.0681
C -0.383 3.254 -2.662 -0.0132 -0.0101 -0.0157
C 0.654 5.134 -1.233 -0.0248 0.0625 0.0331
C -0.961 7.110 -0.120 0.0274 -0.0625 -0.0407
C -3.537 6.904 -0.601 0.0119 0.0685 0.0623
C -4.654 4.990 -1.798 0.0181 -0.0490 -0.0591
C -3.023 3.202 -3.053 -0.0263 -0.0040 0.0216
H 4.505 -4.843 0.445 0.0106 0.0058 -0.0057
H 3.321 -6.823 2.857 -0.0077 0.0097 -0.0264
H 2.090 -6.843 -0.267 -0.0278 -0.0464 -0.0504
H -2.392 -6.313 1.736 0.0120 0.0198 0.0172
H -0.927 -5.859 4.789 -0.0070 0.0010 -0.0005
H -2.962 -3.431 3.521 0.0055 -0.0058 0.0001
H 3.737 -1.038 3.164 0.0475 0.0146 -0.0107
H 2.276 -2.903 5.697 0.0189 -0.0023 -0.0122
H 0.780 -0.373 4.475 0.0214 -0.0214 -0.0190
H -1.454 -0.602 0.271 0.0088 -0.0038 -0.0051
H 3.267 -2.023 -2.700 0.0149 -0.0154 -0.0060
H 3.285 0.284 -0.387 0.0167 0.0130 0.0169
H 0.242 0.280 -5.061 -0.0163 -0.0194 -0.0262
H 2.743 2.000 -4.684 0.0902 0.0476 -0.0516
H 2.671 5.301 -0.993 0.0033 -0.0034 0.0014
H -0.137 8.600 0.953 0.0013 0.0084 0.0049
H -4.616 8.414 0.365 -0.0023 -0.0116 -0.0119
H -6.642 4.989 -2.221 -0.0036 -0.0032 0.0047
H -4.003 1.610 -4.021 0.0163 0.0135 0.0030

# C=C(O)CO/C=C\O

Energy above the relaxed shape: 0.0221 hartree

16
positions, forces
C 3.489 -3.032 -2.051 -0.0024 -0.0012 0.0012
C 2.886 -0.998 -0.699 0.0039 0.0027 0.0283
O 3.935 1.299 -1.186 0.0005 0.0007 -0.0027
C 1.252 -1.017 1.730 -0.1019 -0.0294 -0.1644
O -0.502 1.117 1.484 0.0129 0.0023 0.0182
C -2.286 1.038 -0.424 0.0086 -0.0085 0.0018
C -4.542 2.061 0.012 -0.0004 0.0007 0.0016
O -5.227 3.107 2.253 -0.0004 -0.0003 -0.0004
H 4.856 -2.925 -3.561 -0.0025 0.0009 -0.0013
H 2.634 -4.828 -1.606 0.0013 0.0000 0.0009
H 2.949 2.551 -0.308 -0.0006 -0.0001 0.0000
H 0.030 -2.782 1.545 0.0199 0.0179 0.0137
H 2.190 -0.868 3.271 0.0606 0.0143 0.1039
H -1.737 0.228 -2.216 -0.0003 -0.0001 -0.0002
H -5.982 2.158 -1.423 0.0003 0.0001 -0.0001
H -3.817 2.914 3.388 0.0005 -0.0001 -0.0002

# CCC(=O)/C=C/CO

Energy above the relaxed shape: 0.0191 hartree

18
positions, forces
C -2.532 -0.711 5.565 0.0004 0.0004 0.0003
C -1.807 0.672 3.164 0.0001 0.0001 0.0002
C -0.372 -0.954 1.310 0.0004 0.0000 -0.0002
O 0.125 -3.152 1.747 0.0000 -0.0003 0.0001
C 0.385 0.296 -1.092 -0.0005 0.0013 -0.0001
C 1.530 -1.005 -2.924 -0.0014 -0.0014 -0.0046
C 2.363 0.069 -5.396 -0.0355 -0.0239 -0.0453
O 2.018 2.704 -5.627 -0.0021 -0.0045 -0.0025
H -0.857 -1.382 6.550 0.0000 -0.0001 0.0000
H -3.582 0.528 6.826 0.0000 -0.0001 -0.0001
H -3.689 -2.353 5.138 -0.0003 -0.0002 -0.0001
H -3.469 1.404 2.179 -0.0002 0.0001 -0.0002
H -0.637 2.329 3.568 -0.0001 -0.0002 -0.0001
H -0.066 2.277 -1.339 -0.0002 -0.0002 0.0001
H 1.897 -2.997 -2.606 0.0003 0.0000 -0.0003
H 4.337 -0.456 -5.728 -0.0024 -0.0016 -0.0034
H 1.042 -0.955 -7.219 0.0406 0.0307 0.0556
H 3.095 3.519 -4.418 0.0008 -0.0003 0.0005

# CC(C)(C)[C@H]1C(=O)N[C@H]1c1ccco1

Energy above the relaxed shape: 0.0102 hartree

29
positions, forces
C 2.689 4.747 -1.036 -0.0048 0.0055 -0.0061
C 1.740 2.074 -0.462 -0.0021 0.0180 -0.0094
C 3.616 0.986 1.332 -0.0288 -0.0862 0.0159
C 1.618 0.592 -2.938 0.0010 -0.0012 0.0016
C -0.860 2.378 0.768 0.0008 -0.0007 0.0018
C -3.076 3.122 -0.957 -0.0001 -0.0004 -0.0008
O -3.536 4.832 -2.382 0.0001 -0.0002 0.0004
N -4.445 1.037 -0.247 0.0009 0.0007 0.0002
C -2.623 0.125 1.615 0.0001 -0.0002 0.0001
C -1.937 -2.569 1.265 0.0002 -0.0002 0.0008
C -2.411 -4.286 -0.579 -0.0002 0.0005 -0.0002
C -1.313 -6.614 0.255 0.0000 -0.0010 -0.0003
C -0.280 -6.133 2.545 0.0002 0.0001 0.0001
O -0.656 -3.676 3.207 -0.0006 0.0003 -0.0003
H 1.381 5.744 -2.276 0.0004 0.0013 -0.0003
H 4.529 4.651 -1.960 -0.0003 -0.0002 0.0002
H 2.901 5.842 0.699 -0.0002 -0.0003 -0.0001
H 3.659 1.830 3.154 0.0025 0.0155 0.0126
H 5.455 0.751 0.561 0.0172 0.0066 -0.0083
H 2.999 -1.142 1.785 0.0131 0.0418 -0.0083
H 0.314 1.479 -4.266 0.0003 0.0002 0.0007
H 1.028 -1.354 -2.636 0.0003 0.0001 0.0001
H 3.485 0.563 -3.810 0.0001 0.0000 -0.0001
H -0.700 3.731 2.319 0.0000 -0.0002 -0.0002
H -6.305 0.676 -0.427 -0.0004 -0.0001 0.0000
H -3.240 0.394 3.567 0.0001 0.0000 -0.0001
H -3.399 -3.922 -2.317 0.0001 0.0000 -0.0001
H -1.305 -8.398 -0.719 0.0000 0.0002 0.0002
H 0.730 -7.268 3.890 -0.0001 0.0001 0.0000